Computed effects of one substituent (gas phase, 298.15 K, ±3 kJ/mol):

Addition of hydrogen cyanide to the carbonyl group with C#N:

| substituent | molecule | product | reaction enthalpy (kJ/mol) |
| --- | --- | --- | --- |
| amino | NCC(=O)c1cccc(C(N)=O)c1 | N#CC(O)(CN)c1cccc(C(N)=O)c1 | -49 |
| methoxy | COCC(=O)c1cccc(C(N)=O)c1 | COCC(O)(C#N)c1cccc(C(N)=O)c1 | -49 |
| dimethylamino | CN(C)CC(=O)c1cccc(C(N)=O)c1 | CN(C)CC(O)(C#N)c1cccc(C(N)=O)c1 | -48 |
| aminomethyl | NCCC(=O)c1cccc(C(N)=O)c1 | N#CC(O)(CCN)c1cccc(C(N)=O)c1 | -47 |
| fluoro | NC(=O)c1cccc(C(=O)CF)c1 | N#CC(O)(CF)c1cccc(C(N)=O)c1 | -47 |
| chloro | NC(=O)c1cccc(C(=O)CCl)c1 | N#CC(O)(CCl)c1cccc(C(N)=O)c1 | -44 |
| phenyl | NC(=O)c1cccc(C(=O)Cc2ccccc2)c1 | N#CC(O)(Cc1ccccc1)c1cccc(C(N)=O)c1 | -43 |
| methoxycarbonyl | COC(=O)CC(=O)c1cccc(C(N)=O)c1 | COC(=O)CC(O)(C#N)c1cccc(C(N)=O)c1 | -42 |
| bromo | NC(=O)c1cccc(C(=O)CBr)c1 | N#CC(O)(CBr)c1cccc(C(N)=O)c1 | -41 |
| nitro | NC(=O)c1cccc(C(=O)C[N+](=O)[O-])c1 | N#CC(O)(C[N+](=O)[O-])c1cccc(C(N)=O)c1 | -40 |
| methylthio | CSCC(=O)c1cccc(C(N)=O)c1 | CSCC(O)(C#N)c1cccc(C(N)=O)c1 | -40 |
| cyano | N#CCC(=O)c1cccc(C(N)=O)c1 | N#CCC(O)(C#N)c1cccc(C(N)=O)c1 | -38 |
| acetamido | CC(=O)NCC(=O)c1cccc(C(N)=O)c1 | CC(=O)NCC(O)(C#N)c1cccc(C(N)=O)c1 | -37 |
| methyl | CCC(=O)c1cccc(C(N)=O)c1 | CCC(O)(C#N)c1cccc(C(N)=O)c1 | -36 |
| hydroxymethyl | NC(=O)c1cccc(C(=O)CCO)c1 | N#CC(O)(CCO)c1cccc(C(N)=O)c1 | -34 |
| ethyl | CCCC(=O)c1cccc(C(N)=O)c1 | CCCC(O)(C#N)c1cccc(C(N)=O)c1 | -34 |
| trifluoromethyl | NC(=O)c1cccc(C(=O)CC(F)(F)F)c1 | N#CC(O)(CC(F)(F)F)c1cccc(C(N)=O)c1 | -30 |
| isopropyl | CC(C)CC(=O)c1cccc(C(N)=O)c1 | CC(C)CC(O)(C#N)c1cccc(C(N)=O)c1 | -29 |
| tert-butyl | CC(C)(C)CC(=O)c1cccc(C(N)=O)c1 | CC(C)(C)CC(O)(C#N)c1cccc(C(N)=O)c1 | -25 |
| methylsulfonyl | CS(=O)(=O)CC(=O)c1cccc(C(N)=O)c1 | CS(=O)(=O)CC(O)(C#N)c1cccc(C(N)=O)c1 | -23 |

Bond dissociation enthalpy:

| substituent | molecule | product | bond dissociation enthalpy (kJ/mol) |
| --- | --- | --- | --- |
| tert-butyl | C#Cc1cccc2ccc(C(C)(C)C)cc12 | C#Cc1cccc2c[c]c(C(C)(C)C)cc12 + [H] | 466 |
| carbamoyl | C#Cc1cccc2ccc(C(N)=O)cc12 | C#Cc1cccc2c[c]c(C(N)=O)cc12 + [H] | 468 |
| vinyl | C#Cc1cccc2ccc(C=C)cc12 | C#Cc1cccc2c[c]c(C=C)cc12 + [H] | 470 |
| phenyl | C#Cc1cccc2ccc(-c3ccccc3)cc12 | C#Cc1cccc2c[c]c(-c3ccccc3)cc12 + [H] | 471 |
| ethyl | C#Cc1cccc2ccc(CC)cc12 | C#Cc1cccc2c[c]c(CC)cc12 + [H] | 471 |
| H | 1-ethynylnaphthalene, C#Cc1cccc2ccccc12 | C#Cc1cccc2c[c]ccc12 + [H] | 472 |
| mercapto | C#Cc1cccc2ccc(S)cc12 | C#Cc1cccc2c[c]c(S)cc12 + [H] | 473 |
| acetamido | C#Cc1cccc2ccc(NC(C)=O)cc12 | C#Cc1cccc2c[c]c(NC(C)=O)cc12 + [H] | 473 |
| acetyl | C#Cc1cccc2ccc(C(C)=O)cc12 | C#Cc1cccc2c[c]c(C(C)=O)cc12 + [H] | 473 |
| amino | C#Cc1cccc2ccc(N)cc12 | C#Cc1cccc2c[c]c(N)cc12 + [H] | 474 |
| methylthio | C#Cc1cccc2ccc(SC)cc12 | C#Cc1cccc2c[c]c(SC)cc12 + [H] | 475 |
| hydroxy | C#Cc1cccc2ccc(O)cc12 | C#Cc1cccc2c[c]c(O)cc12 + [H] | 477 |
| ethynyl | C#Cc1ccc2cccc(C#C)c2c1 | C#Cc1[c]cc2cccc(C#C)c2c1 + [H] | 478 |
| acetoxy | C#Cc1cccc2ccc(OC(C)=O)cc12 | C#Cc1cccc2c[c]c(OC(C)=O)cc12 + [H] | 478 |
| bromo | C#Cc1cccc2ccc(Br)cc12 | C#Cc1cccc2c[c]c(Br)cc12 + [H] | 478 |
| methoxy | C#Cc1cccc2ccc(OC)cc12 | C#Cc1cccc2c[c]c(OC)cc12 + [H] | 479 |
| chloro | C#Cc1cccc2ccc(Cl)cc12 | C#Cc1cccc2c[c]c(Cl)cc12 + [H] | 480 |
| formyl | C#Cc1cccc2ccc(C=O)cc12 | C#Cc1cccc2c[c]c(C=O)cc12 + [H] | 480 |
| cyano | C#Cc1cccc2ccc(C#N)cc12 | C#Cc1cccc2c[c]c(C#N)cc12 + [H] | 480 |
| nitro | C#Cc1cccc2ccc([N+](=O)[O-])cc12 | C#Cc1cccc2c[c]c([N+](=O)[O-])cc12 + [H] | 484 |

| substituent | molecule | product | bond dissociation enthalpy (kJ/mol) |
| --- | --- | --- | --- |
| 2-oxopropyl | CC(=O)CCC(=O)OC(C)CF | [CH2]C(CF)OC(=O)CCC(C)=O + [H] | 431 |
| dimethylamino | CC(CF)OC(=O)CN(C)C | [CH2]C(CF)OC(=O)CN(C)C + [H] | 431 |
| methoxy | COCC(=O)OC(C)CF | [CH2]C(CF)OC(=O)COC + [H] | 432 |
| carboxy | CC(CF)OC(=O)CC(=O)O | [CH2]C(CF)OC(=O)CC(=O)O + [H] | 432 |
| H | CC(=O)OC(C)CF | [CH2]C(CF)OC(C)=O + [H] | 433 |
| carboxymethyl | CC(CF)OC(=O)CCC(=O)O | [CH2]C(CF)OC(=O)CCC(=O)O + [H] | 433 |
| acetyl | CC(=O)CC(=O)OC(C)CF | [CH2]C(CF)OC(=O)CC(C)=O + [H] | 433 |
| 2-thienyl | CC(CF)OC(=O)Cc1cccs1 | [CH2]C(CF)OC(=O)Cc1cccs1 + [H] | 433 |